**Bond lengths and angles, computed (gas phase, atoms numbered as in the SMILES, hydrogens last)**

N#Cc1ccc(/C=C/C=C/C=C\C(F)F)cc1:

bond: length (Å)
- N1#C2: 1.158
- C2-C3: 1.433
- C3:C4: 1.399
- C4:C5: 1.383
- C5:C6: 1.402
- C6-C7: 1.460
- C7=C8: 1.347
- C8-C9: 1.441
- C9=C10: 1.349
- C10-C11: 1.447
- C11=C12: 1.342
- C12-C13: 1.485
- C13-F14: 1.363
- C13-F15: 1.363
- C6:C16: 1.399
- C16:C17: 1.386
- C17:C3: 1.395

angle: value (degrees)
- N1-C2-C3: 179.9
- C2-C3-C4: 120.0
- C2-C3-C17: 120.1
- C4-C3-C17: 119.9
- C3-C4-C5: 120.0
- C4-C5-C6: 120.9
- C5-C6-C7: 123.0
- C5-C6-C16: 118.3
- C7-C6-C16: 118.7
- C6-C7-C8: 126.5
- C7-C8-C9: 122.8
- C8-C9-C10: 123.7
- C9-C10-C11: 122.1
- C10-C11-C12: 127.1

N#Cc1ccc(/C=C/C=C\C=C\C(F)F)cc1:

bond: length (Å)
- N1#C2: 1.158
- C2-C3: 1.433
- C3:C4: 1.394
- C4:C5: 1.386
- C5:C6: 1.399
- C6-C7: 1.461
- C7=C8: 1.347
- C8-C9: 1.444
- C9=C10: 1.351
- C10-C11: 1.448
- C11=C12: 1.339
- C12-C13: 1.489
- C13-F14: 1.363
- C13-F15: 1.357
- C6:C16: 1.402
- C16:C17: 1.383
- C17:C3: 1.399

angle: value (degrees)
- N1-C2-C3: 179.8
- C2-C3-C4: 120.0
- C2-C3-C17: 120.1
- C4-C3-C17: 119.9
- C3-C4-C5: 119.6
- C4-C5-C6: 121.3
- C5-C6-C7: 118.6
- C5-C6-C16: 118.3
- C7-C6-C16: 123.1
- C6-C7-C8: 126.5
- C7-C8-C9: 122.0
- C8-C9-C10: 126.2
- C9-C10-C11: 125.7
- C10-C11-C12: 122.7

N#Cc1ccc(/C=C/C=C/C=C/C(N)=O)cc1:

bond: length (Å)
- N1#C2: 1.158
- C2-C3: 1.433
- C3:C4: 1.399
- C4:C5: 1.383
- C5:C6: 1.402
- C6-C7: 1.460
- C7=C8: 1.348
- C8-C9: 1.441
- C9=C10: 1.350
- C10-C11: 1.441
- C11=C12: 1.342
- C12-C13: 1.484
- C13-N14: 1.363
- C13=O15: 1.218
- C6:C16: 1.400
- C16:C17: 1.386
- C17:C3: 1.395

angle: value (degrees)
- N1-C2-C3: 179.8
- C2-C3-C4: 120.0
- C2-C3-C17: 120.1
- C4-C3-C17: 119.9
- C3-C4-C5: 120.0
- C4-C5-C6: 120.9
- C5-C6-C7: 123.1
- C5-C6-C16: 118.3
- C7-C6-C16: 118.6
- C6-C7-C8: 126.7
- C7-C8-C9: 122.8
- C8-C9-C10: 123.7
- C9-C10-C11: 122.8
- C10-C11-C12: 124.1